## Electron affinities of radicals, computed (gas phase, 298.15 K, from a machine-learned potential, ±0.02 eV)

radical,anion,electron affinity (eV)
C#CCCC([NH])=N,C#CCCC(=N)[NH-],2.303
[C]#CCCC(=N)N,[C-]#CCCC(=N)N,3.436
[O]C(=O)NC(F)(F)F,O=C([O-])NC(F)(F)F,4.145
O=C(O)[N]C(F)(F)F,O=C(O)[N-]C(F)(F)F,4.152